Enthalpies of isomers of C16H25N5S, calculated (gas phase, 298.15 K, ±0.3 kcal/mol)

| isomer | enthalpy above the lowest of these (kcal/mol) |
| --- | --- |
| C[C@](N)(c1ccc(C#N)c(S)c1NN)[C@@H]1CCCCCNC1 | 2.0 |
| C[C@](N)(c1ccc(C#N)c(S)c1NN)[C@H]1CCCCCNC1 | 0.0 |